Computed positions (Å) and forces (kJ/mol/Å, ±0.9), a distorted molecule. Atoms in the order of the SMILES, hydrogens last

C=C[C@@H](N/C=C\C(=O)O)[S@](C)=O

Energy above the relaxed shape: 120.3 kJ/mol

23
positions, forces
C -2.776 -0.756 -0.135 4.3 -0.6 2.5
C -2.438 0.527 -0.008 0.2 -4.3 0.5
C -1.109 1.023 0.455 -10.2 10.0 5.4
N -0.156 0.004 0.696 46.9 29.7 35.3
C 0.973 0.214 1.414 -78.4 22.2 -26.0
C 2.035 -0.634 1.439 -16.2 -95.2 -78.1
C 2.066 -1.805 0.603 -382.4 -148.8 -326.2
O 1.004 -2.237 -0.319 536.1 219.8 464.0
O 3.203 -2.520 0.722 -118.1 29.2 -44.9
S -0.473 2.304 -0.756 -0.1 -6.9 -0.5
C -0.055 1.167 -2.078 1.1 2.0 -1.0
O 0.810 2.760 -0.167 3.9 0.0 2.8
H -2.099 -1.560 0.122 0.1 0.7 -1.8
H -3.758 -1.030 -0.489 -1.4 0.7 -0.4
H -3.151 1.301 -0.262 -0.5 1.5 -0.2
H -1.215 1.645 1.349 -0.6 0.4 -0.8
H -0.113 -0.800 0.078 14.1 -41.6 -18.7
H 0.986 1.118 2.005 -0.1 2.2 0.6
H 2.881 -0.417 2.069 4.2 -8.2 -4.0
H 3.106 -3.269 0.122 -2.7 -10.6 -9.5
H 0.377 1.771 -2.872 -1.2 0.0 0.7
H -0.957 0.669 -2.430 1.3 0.0 0.8
H 0.678 0.452 -1.711 -0.5 -2.5 -0.2